Isomers (computed, gas phase, 298.15 K)

C10H10F2O2 (±1 kJ/mol)

isomer	ΔH relative to the lowest isomer listed (kJ/mol)
COc1ccc([C@H]2O[C@H]2C(F)F)cc1	0.8
COc1ccc([C@H]2O[C@@H]2C(F)F)cc1	0.0

C7H11NO2S (±0.9 kJ/mol)

isomer	ΔH relative to the lowest isomer listed (kJ/mol)
C=CCCC(=O)/N=C/[S@](C)=O	5.3
C=CCCC(=O)/N=C\[S@](C)=O	0.0

C8H15NS (±1.9 kJ/mol)

isomer	ΔH relative to the lowest isomer listed (kJ/mol)
CN(C)[C@H]1CCC[C@@H]2S[C@H]12	101.7
NCS[C@H]1C[C@@H]2CCC[C@@H]21	86.7
C1CC[C@H]2CNC[C@H]2SC1	38.4
C1CSC[C@H]2NCC[C@H]2C1	31.9
C1CC[C@H]2NCC[C@H]2SC1	29.3
C1CN[C@H]2SCCC[C@H]2C1	11.7
C[C@]12CNCC[C@H]1CSC2	0.0

C7H16NOP (±1.9 kJ/mol)

isomer	ΔH relative to the lowest isomer listed (kJ/mol)
CO/C=C/N(C)CP(C)C	133.9
CC(C)/C(CP(C)C)=N/O	95.9
CN(/C=C/P(C)C)CCO	64.5
CN(C)/C=C(\O)CP(C)C	51.6
CP(C)[C@](N)(O)CC1CC1	51.3
C=C(C)C[C@](N)(O)P(C)C	12.5
C=CC[C@](N)(O)CP(C)C	4.9
C=C(C)[C@](N)(O)CP(C)C	0.0